**Effects of one substituent (calculated, gas phase, 298.15 K, from a machine-learned potential, ±0.6 kcal/mol)**

Bond dissociation enthalpy

| substituent | molecule | product | bond dissociation enthalpy (kcal/mol) |
| --- | --- | --- | --- |
| H | CCc1cccc(S(=O)(=O)NC)c1 | CCc1cccc(S(=O)(=O)[N]C)c1 + [H] | 100.8 |
| carbamoyl | CCc1cccc(S(=O)(=O)NCC(N)=O)c1 | CCc1cccc(S(=O)(=O)[N]CC(N)=O)c1 + [H] | 101.6 |
| isopropyl | CCc1cccc(S(=O)(=O)NCC(C)C)c1 | CCc1cccc(S(=O)(=O)[N]CC(C)C)c1 + [H] | 102.1 |
| dimethylamino | CCc1cccc(S(=O)(=O)NCN(C)C)c1 | CCc1cccc(S(=O)(=O)[N]CN(C)C)c1 + [H] | 102.7 |
| cyano | CCc1cccc(S(=O)(=O)NCC#N)c1 | CCc1cccc(S(=O)(=O)[N]CC#N)c1 + [H] | 103.3 |
| aminomethyl | CCc1cccc(S(=O)(=O)NCCN)c1 | CCc1cccc(S(=O)(=O)[N]CCN)c1 + [H] | 103.4 |
| methylsulfonyl | CCc1cccc(S(=O)(=O)NCS(C)(=O)=O)c1 | CCc1cccc(S(=O)(=O)[N]CS(C)(=O)=O)c1 + [H] | 103.6 |
| methoxy | CCc1cccc(S(=O)(=O)NCOC)c1 | CCc1cccc(S(=O)(=O)[N]COC)c1 + [H] | 104.1 |
| acetyl | CCc1cccc(S(=O)(=O)NCC(C)=O)c1 | CCc1cccc(S(=O)(=O)[N]CC(C)=O)c1 + [H] | 104.6 |
| ethynyl | C#CCNS(=O)(=O)c1cccc(CC)c1 | C#CC[N]S(=O)(=O)c1cccc(CC)c1 + [H] | 105.0 |
| formyl | CCc1cccc(S(=O)(=O)NCC=O)c1 | CCc1cccc(S(=O)(=O)[N]CC=O)c1 + [H] | 105.1 |
| hydroxy | CCc1cccc(S(=O)(=O)NCO)c1 | CCc1cccc(S(=O)(=O)[N]CO)c1 + [H] | 105.2 |
| fluoro | CCc1cccc(S(=O)(=O)NCF)c1 | CCc1cccc(S(=O)(=O)[N]CF)c1 + [H] | 105.2 |
| chloro | CCc1cccc(S(=O)(=O)NCCl)c1 | CCc1cccc(S(=O)(=O)[N]CCl)c1 + [H] | 105.3 |
| methoxycarbonyl | CCc1cccc(S(=O)(=O)NCC(=O)OC)c1 | CCc1cccc(S(=O)(=O)[N]CC(=O)OC)c1 + [H] | 105.6 |
| bromo | CCc1cccc(S(=O)(=O)NCBr)c1 | CCc1cccc(S(=O)(=O)[N]CBr)c1 + [H] | 105.8 |
| acetamido | CCc1cccc(S(=O)(=O)NCNC(C)=O)c1 | CCc1cccc(S(=O)(=O)[N]CNC(C)=O)c1 + [H] | 106.5 |
| carboxy | CCc1cccc(S(=O)(=O)NCC(=O)O)c1 | CCc1cccc(S(=O)(=O)[N]CC(=O)O)c1 + [H] | 107.0 |
| nitro | CCc1cccc(S(=O)(=O)NC[N+](=O)[O-])c1 | CCc1cccc(S(=O)(=O)[N]C[N+](=O)[O-])c1 + [H] | 107.7 |
| acetoxy | CCc1cccc(S(=O)(=O)NCOC(C)=O)c1 | CCc1cccc(S(=O)(=O)[N]COC(C)=O)c1 + [H] | 107.8 |

Deprotonation enthalpy

| substituent | molecule | product | deprotonation enthalpy (kcal/mol) |
| --- | --- | --- | --- |
| carboxy | COCNC(=O)C(N)C(=O)O | COC[N-]C(=O)C(N)C(=O)O | 339.7 |
| nitro | COCNC(=O)C(N)[N+](=O)[O-] | COC[N-]C(=O)C(N)[N+](=O)[O-] | 343.0 |
| trifluoromethyl | COCNC(=O)C(N)C(F)(F)F | COC[N-]C(=O)C(N)C(F)(F)F | 344.6 |
| bromo | COCNC(=O)C(N)Br | COC[N-]C(=O)C(N)Br | 345.4 |
| chloro | COCNC(=O)C(N)Cl | COC[N-]C(=O)C(N)Cl | 346.0 |
| acetyl | COCNC(=O)C(N)C(C)=O | COC[N-]C(=O)C(N)C(C)=O | 347.0 |
| mercapto | COCNC(=O)C(N)S | COC[N-]C(=O)C(N)S | 348.0 |
| methoxycarbonyl | COCNC(=O)C(N)C(=O)OC | COC[N-]C(=O)C(N)C(=O)OC | 348.0 |
| hydroxy | COCNC(=O)C(N)O | COC[N-]C(=O)C(N)O | 349.3 |
| acetamido | COCNC(=O)C(N)NC(C)=O | COC[N-]C(=O)C(N)NC(C)=O | 349.3 |
| ethynyl | C#CC(N)C(=O)NCOC | C#CC(N)C(=O)[N-]COC | 350.0 |
| 4-methoxyphenyl | COCNC(=O)C(N)c1ccc(OC)cc1 | COC[N-]C(=O)C(N)c1ccc(OC)cc1 | 350.4 |
| phenyl | COCNC(=O)C(N)c1ccccc1 | COC[N-]C(=O)C(N)c1ccccc1 | 350.5 |
| formyl | COCNC(=O)C(N)C=O | COC[N-]C(=O)C(N)C=O | 351.0 |
| tert-butyl | COCNC(=O)C(N)C(C)(C)C | COC[N-]C(=O)C(N)C(C)(C)C | 351.6 |
| methoxy | COCNC(=O)C(N)OC | COC[N-]C(=O)C(N)OC | 354.5 |
| benzyl | COCNC(=O)C(N)Cc1ccccc1 | COC[N-]C(=O)C(N)Cc1ccccc1 | 354.5 |
| H | COCNC(=O)CN | COC[N-]C(=O)CN | 354.6 |
| aminomethyl | COCNC(=O)C(N)CN | COC[N-]C(=O)C(N)CN | 355.8 |
| dimethylamino | COCNC(=O)C(N)N(C)C | COC[N-]C(=O)C(N)N(C)C | 356.3 |

Proton affinity

| substituent | molecule | product | proton affinity (kcal/mol) |
| --- | --- | --- | --- |
| nitro | CC(=O)Nc1nccc([N+](=O)[O-])n1 | CC(=O)Nc1nccc([N+](=O)[O-])[nH+]1 | 213.5 |
| carbamoyl | CC(=O)Nc1nccc(C(N)=O)n1 | CC(=O)Nc1nccc(C(N)=O)[nH+]1 | 223.1 |
| methylthio | CSc1ccnc(NC(C)=O)n1 | CSc1ccnc(NC(C)=O)[nH+]1 | 228.4 |
| cyclopropyl | CC(=O)Nc1nccc(C2CC2)n1 | CC(=O)Nc1nccc(C2CC2)[nH+]1 | 231.3 |
| phenyl | CC(=O)Nc1nccc(-c2ccccc2)n1 | CC(=O)Nc1nccc(-c2ccccc2)[nH+]1 | 232.7 |
| dimethylamino | CC(=O)Nc1nccc(N(C)C)n1 | CC(=O)Nc1nccc(N(C)C)[nH+]1 | 236.8 |